Calculated positions (Å), relaxed molecules. Atoms in no particular order

atom x y z
H1 -1.320 1.880 2.355
C2 0.146 0.009 -0.951
H3 -1.177 -1.916 1.595
C4 -1.653 0.868 2.133
C5 -0.628 0.193 -3.207
H6 -0.261 -2.324 0.130
H7 1.421 0.704 2.597
C8 1.270 -0.632 -1.463
H9 0.477 2.371 0.556
C10 0.038 0.272 0.540
H11 1.891 1.328 0.358
H12 -1.717 0.929 -1.501
N13 0.442 -0.425 -3.709
H14 -1.213 0.187 2.861
C15 -0.178 -2.018 1.173
C16 1.368 -0.827 -2.834
H17 2.231 -1.329 -3.252
H18 -1.372 0.513 -3.925
C19 -0.825 0.433 -1.849
O20 -1.318 0.488 0.803
O21 1.179 1.580 2.284
O22 0.554 -0.804 1.294
H23 -2.736 0.812 2.188
C24 0.950 1.454 0.900
H25 2.049 -0.986 -0.802
H26 0.382 -2.764 1.728

SMILES: COC(CO)(OC)c1ccncc1


atom x y z
H1 4.716 0.425 -3.087
H2 5.428 0.163 -1.495
C3 1.161 -1.569 -0.903
H4 -0.489 0.941 1.823
H5 -4.061 1.484 -1.609
H6 -1.700 1.769 -0.858
C7 -2.478 0.981 1.011
H8 -4.639 2.134 -0.064
C9 -3.853 1.552 -0.543
H10 0.426 -1.532 -1.702
H11 3.033 -1.625 0.980
H12 -3.128 -0.509 -0.431
H13 4.419 1.580 -1.789
C14 0.492 -0.954 0.303
H15 1.402 -2.617 -0.718
H16 -2.898 1.415 1.920
C17 4.543 0.524 -2.017
H18 2.570 -1.746 2.690
H19 -4.396 -0.209 0.784
C20 3.358 -0.231 -1.618
O21 1.105 -1.035 1.514
C22 -2.450 2.037 -0.116
H23 -2.330 3.082 0.167
C24 -3.578 0.238 0.222
H25 1.953 -2.934 1.531
N26 -0.608 -0.347 0.170
C27 2.372 -0.847 -1.300
C28 2.234 -1.890 1.669
C29 -1.200 0.249 1.359
H30 -1.403 -0.529 2.102

SMILES: CC#CC/C(=N/CC1CCC1)OC